**Computed conformers of C[S@](=O)[C@@H]1CCC=C[C@@H]1[N+](=O)[O-] (isolated molecules, atoms numbered as in the SMILES, hydrogens last, ±0.4 kJ/mol)**

| conformer | shape | energy above the lowest (kJ/mol) |
| --- | --- | --- |
| 1 | C1-S2-C4-C5 -84°; C8-C9-N10-O11 69° | 0.00 |
| 2 | C1-S2-C4-C5 47°; C8-C9-N10-O11 -44° | 1.98 |
| 3 | C1-S2-C4-C5 177°; C8-C9-N10-O11 -53° | 9.33 |
| 4 | C1-S2-C4-C5 -121°; C8-C9-N10-O11 -161° | 10.37 |
| 5 | C1-S2-C4-C5 70°; C8-C9-N10-O11 158° | 14.10 |